Bond strengths of CC12CNCCC1C2, computed (isolated molecules, 298.15 K, ±0.5 kcal/mol)

bond: radicals formed | bond dissociation enthalpy (kcal/mol)
- C-H: CC12[CH]NCCC1C2 + [H] | 89.9
- C-H: CC12CN[CH]CC1C2 + [H] | 91.8
- C-H: CC12CNC[CH]C1C2 + [H] | 95.1
- N-H: CC12C[N]CCC1C2 + [H] | 95.3
- C-C: [CH3] + C1CC2C[C]2CN1 | 97.8
- C-H: [CH2]C12CNCCC1C2 + [H] | 98.7
- C-H: CC12CNCC[C]1C2 + [H] | 105.6
- C-H: CC12[CH]C1CCNC2 + [H] | 108.6